Tautomers, computed (gas phase, 298.15 K, machine-learned potential, ±1.4 kJ/mol)

| tautomer A | tautomer B | ΔH (A to B) (kJ/mol) | ΔG (A to B) (kJ/mol) |
| --- | --- | --- | --- |
| CSc1c[nH]c(=O)[nH]1 | CSc1c[nH]c(O)n1 | 37 | 37 |
| CSc1cnc(O)[nH]1 | CSc1c[nH]c(O)n1 | -9 | -9 |
| O=CC=C(O)S | O=CCC(=O)S | -5 | -11 |
| O=CCC(O)=S | O=CCC(=O)S | -18 | -19 |
| OC=CC(O)=S | O=CCC(=O)S | 6 | -1 |
| O=C(S)C=CO | O=CCC(=O)S | 17 | 11 |
| COc1c[nH]c(=S)cn1 | COc1cnc(S)cn1 | -30 | -31 |
| C=CCN=C(O)OCC | C=CCNC(=O)OCC | -79 | -79 |